Bond lengths and angles of C=C[C@H](C#CC)S/C=C\CCO (computed, gas phase, atoms numbered as in the SMILES, hydrogens last):

{"bond": "C1=C2", "length_angstrom": 1.331}
{"bond": "C2-C3", "length_angstrom": 1.502}
{"bond": "C3-C4", "length_angstrom": 1.456}
{"bond": "C4#C5", "length_angstrom": 1.206}
{"bond": "C5-C6", "length_angstrom": 1.459}
{"bond": "C3-S7", "length_angstrom": 1.841}
{"bond": "S7-C8", "length_angstrom": 1.752}
{"bond": "C8=C9", "length_angstrom": 1.339}
{"bond": "C9-C10", "length_angstrom": 1.495}
{"bond": "C10-C11", "length_angstrom": 1.526}
{"bond": "C11-O12", "length_angstrom": 1.415}

{"angle": "C1-C2-C3", "value_degrees": 124.9}
{"angle": "C2-C3-C4", "value_degrees": 114.4}
{"angle": "C2-C3-S7", "value_degrees": 110.0}
{"angle": "C4-C3-S7", "value_degrees": 111.2}
{"angle": "C3-C4-C5", "value_degrees": 177.9}
{"angle": "C4-C5-C6", "value_degrees": 179.3}
{"angle": "C3-S7-C8", "value_degrees": 99.0}
{"angle": "S7-C8-C9", "value_degrees": 124.2}
{"angle": "C8-C9-C10", "value_degrees": 125.6}
{"angle": "C9-C10-C11", "value_degrees": 111.4}
{"angle": "C10-C11-O12", "value_degrees": 112.1}